Calculated enthalpies of isomers (isolated molecules, 298.15 K, ±1.7 kJ/mol):

**C11H7FN8S**

isomer: ΔH relative to the lowest isomer listed (kJ/mol)
- Fc1[nH]c(/N=N/c2ccccc2)nc1/N=N/c1cnns1: 0
- Fc1[nH]c(/N=N/c2ccccc2)nc1/N=N\c1cnns1: 48

**C10H13N**

- C/C(N)=C/c1ccc(C)cc1: 0
- c1cc2c([nH]1)C[C@@H]1CCC[C@H]21: 20
- Nc1ccc(C2CCC2)cc1: 55
- Nc1cccc(CC2CC2)c1: 63
- CN(C)/C=C/c1ccccc1: 72
- CCc1ccncc1C1CC1: 81
- C[C@@H]1N[C@H]1Cc1ccccc1: 86
- C#C[C@@H](C=C)N/C=C\C1CC1: 388